Electron affinities of radicals, calculated (isolated molecules, 298.15 K, ±0.5 kcal/mol)

radical	anion	electron affinity (kcal/mol)
[NH]C(=O)N1CCC(c2ccccc2)CC1	[NH-]C(=O)N1CCC(c2ccccc2)CC1	62.7
C#Cc1ccc([S])cn1	C#Cc1ccc([S-])cn1	65.1
[C]#Cc1ccc(S)cn1	[C-]#Cc1ccc(S)cn1	79.9